## Tautomers (calculated, gas phase, 298.15 K, machine-learned potential, ±0.5 kcal/mol)

| tautomer A | tautomer B | ΔH (A to B) (kcal/mol) | ΔG (A to B) (kcal/mol) |
| --- | --- | --- | --- |
| O=C(O)C1CC(CO)OC1=O | O=C1OC(CO)CC1=C(O)O | 9.3 | 9.6 |
| O=C(O)C1CC(CO)OC1=O | O=C(O)C1=C(O)OC(CO)C1 | 9.1 | 9.3 |
| COc1ccccc1C(N)Oc1nsc(NO)n1 | COc1ccccc1C(N)Oc1nc(=NO)s[nH]1 | 4.1 | 4.0 |
| COc1ccccc1C(N)Oc1nsc(NO)n1 | COc1ccccc1C(N)Oc1nsc(=NO)[nH]1 | 1.1 | 1.0 |
| COC(CF)(CC(=O)O)OC | COC(C=C(O)O)(CF)OC | 17.7 | 17.7 |